Relaxed molecules: calculated positions (Å); atoms in the order of the SMILES, hydrogens last

## CC(C)/C=C/C=C/C=C/CC(=O)O

atom x y z
C1 -3.870 1.996 -2.017
C2 -3.274 0.592 -2.100
C3 -4.386 -0.452 -2.190
C4 -2.396 0.326 -0.917
C5 -1.081 0.070 -0.976
C6 -0.256 -0.175 0.188
C7 1.068 -0.413 0.135
C8 1.888 -0.648 1.305
C9 3.208 -0.873 1.256
C10 4.043 -1.125 2.466
C11 5.263 -0.241 2.528
O12 5.682 0.450 1.640
O13 5.871 -0.335 3.730
H14 -4.480 2.097 -1.118
H15 -4.508 2.196 -2.878
H16 -3.089 2.754 -1.981
H17 -2.658 0.526 -3.001
H18 -5.005 -0.425 -1.291
H19 -5.031 -0.257 -3.047
H20 -3.976 -1.457 -2.287
H21 -2.881 0.350 0.056
H22 -0.587 0.046 -1.943
H23 -0.751 -0.157 1.155
H24 1.566 -0.428 -0.829
H25 1.386 -0.633 2.267
H26 3.718 -0.873 0.300
H27 4.417 -2.154 2.480
H28 3.472 -0.995 3.384
H29 6.649 0.235 3.682

Angles: C1–C2–C3 110°, C1–C2–C4 110°, C3–C2–C4 111°, C2–C4–C5 125°, C4–C5–C6 124°, C5–C6–C7 124°, C6–C7–C8 124°, C7–C8–C9 124°, C8–C9–C10 123°, C9–C10–C11 113°, C10–C11–O12 126°, C10–C11–O13 111°, O12–C11–O13 123°

## C[Si](C)(C)c1ccc(C#N)s1

atom x y z
C1 -2.269 0.893 -0.588
Si2 -0.883 0.590 0.619
C3 -1.446 -0.485 2.033
C4 -0.192 2.195 1.267
C5 0.470 -0.310 -0.315
C6 0.477 -0.691 -1.640
C7 1.658 -1.357 -2.041
C8 2.553 -1.482 -1.006
C9 3.832 -2.094 -1.049
N10 4.878 -2.592 -1.079
S11 1.937 -0.783 0.439
H12 -2.668 -0.043 -0.979
H13 -3.086 1.422 -0.095
H14 -1.939 1.503 -1.429
H15 -0.620 -0.702 2.712
H16 -2.231 0.007 2.609
H17 -1.836 -1.437 1.670
H18 0.157 2.829 0.451
H19 -0.949 2.747 1.827
H20 0.652 2.016 1.934
H21 -0.348 -0.494 -2.309
H22 1.854 -1.732 -3.034

Angles: C1–Si2–C3 111°, C1–Si2–C4 111°, C1–Si2–C5 107°, C3–Si2–C4 110°, C3–Si2–C5 109°, C4–Si2–C5 109°, Si2–C5–C6 128°, Si2–C5–S11 122°, C6–C5–S11 110°, C5–C6–C7 114°, C6–C7–C8 112°, C7–C8–C9 127°, C7–C8–S11 111°, C9–C8–S11 122°, C8–C9–N10 180°, C5–S11–C8 93°

## COC(=O)[C@H]1CC[C@@H](C(C)(C)C)C1

atom x y z
C1 1.086 -3.136 -3.350
O2 1.561 -2.655 -2.089
C3 0.671 -1.914 -1.405
O4 -0.443 -1.690 -1.810
C5 1.276 -1.378 -0.133
C6 2.068 -0.094 -0.471
C7 1.022 1.007 -0.344
C8 0.273 0.619 0.935
C9 -1.067 1.332 1.189
C10 -0.808 2.827 1.378
C11 -1.682 0.780 2.476
C12 -2.055 1.144 0.039
C13 0.199 -0.924 0.870
H14 1.894 -3.733 -3.757
H15 0.856 -2.303 -4.010
H16 0.193 -3.739 -3.217
H17 1.936 -2.147 0.265
H18 2.551 -0.143 -1.447
H19 2.848 0.048 0.279
H20 0.349 0.972 -1.203
H21 1.464 2.002 -0.296
H22 0.925 0.884 1.776
H23 -1.739 3.348 1.610
H24 -0.390 3.275 0.478
H25 -0.112 3.001 2.201
H26 -0.985 0.875 3.311
H27 -1.946 -0.273 2.372
H28 -2.591 1.328 2.729
H29 -1.711 1.636 -0.870
H30 -2.218 0.092 -0.195
H31 -3.018 1.583 0.308
H32 -0.778 -1.254 0.524
H33 0.370 -1.367 1.850

Angles: C1–O2–C3 114°, O2–C3–O4 123°, O2–C3–C5 111°, O4–C3–C5 126°, C3–C5–C6 108°, C3–C5–C13 112°, C6–C5–C13 105°, C5–C6–C7 103°, C6–C7–C8 103°, C7–C8–C9 116°, C7–C8–C13 104°, C9–C8–C13 115°, C8–C9–C10 109°, C8–C9–C11 109°, C8–C9–C12 112°, C10–C9–C11 108°, C10–C9–C12 109°, C11–C9–C12 109°, C5–C13–C8 107°

## NC(=O)/C=C/[C@H]1CO1

atom x y z
N1 2.659 -1.341 -0.445
C2 2.030 -0.159 -0.194
O3 2.614 0.909 -0.227
C4 0.578 -0.288 0.097
C5 -0.143 0.792 0.393
C6 -1.590 0.748 0.678
C7 -2.560 0.456 -0.385
O8 -2.222 -0.527 0.594
H9 2.200 -2.215 -0.278
H10 3.656 -1.327 -0.552
H11 0.110 -1.265 0.074
H12 0.351 1.756 0.426
H13 -1.931 1.357 1.508
H14 -2.185 0.255 -1.379
H15 -3.566 0.848 -0.311

Angles: N1–C2–O3 122°, N1–C2–C4 114°, O3–C2–C4 123°, C2–C4–C5 120°, C4–C5–C6 123°, C5–C6–C7 121°, C5–C6–O8 117°, C7–C6–O8 59°, C6–C7–O8 59°, C6–O8–C7 62°

## C=C[C@H](N/C=C\C#CC)SC

atom x y z
C1 0.024 -2.086 1.622
C2 -1.240 -1.701 1.453
C3 -1.675 -0.641 0.479
N4 -0.627 -0.094 -0.347
C5 -0.145 -0.837 -1.401
C6 1.106 -0.741 -1.894
C7 2.075 0.104 -1.287
C8 2.860 0.832 -0.721
C9 3.825 1.705 -0.059
S10 -2.471 0.674 1.444
C11 -3.190 1.620 0.091
H12 0.832 -1.662 1.042
H13 0.274 -2.850 2.344
H14 -2.033 -2.148 2.041
H15 -2.435 -1.059 -0.188
H16 0.077 0.425 0.161
H17 -0.864 -1.504 -1.858
H18 1.375 -1.312 -2.769
H19 3.354 2.635 0.254
H20 4.245 1.224 0.823
H21 4.644 1.951 -0.733
H22 -3.957 1.042 -0.420
H23 -2.414 1.918 -0.610
H24 -3.643 2.505 0.530

Angles: C1–C2–C3 124°, C2–C3–N4 115°, C2–C3–S10 107°, N4–C3–S10 110°, C3–N4–C5 119°, N4–C5–C6 125°, C5–C6–C7 121°, C6–C7–C8 177°, C7–C8–C9 179°, C3–S10–C11 99°

## N/C=C\Br

atom x y z
N1 0.062 0.493 1.159
C2 -0.368 0.390 -0.148
C3 0.138 -0.413 -1.086
Br4 1.514 -1.637 -0.682
H5 -0.636 0.781 1.822
H6 0.628 -0.275 1.483
H7 -1.155 1.074 -0.436
H8 -0.183 -0.411 -2.112

Angles: N1–C2–C3 126°, C2–C3–Br4 121°

## CP(C)/C=C/[C@H](C=O)Cc1ccccc1

atom x y z
C1 2.550 -1.583 0.490
P2 1.297 -2.540 -0.458
C3 1.104 -3.957 0.696
C4 -0.166 -1.576 0.014
C5 -0.946 -0.985 -0.894
C6 -2.100 -0.077 -0.568
C7 -3.365 -0.658 -1.161
O8 -4.043 -0.108 -1.993
C9 -1.848 1.354 -1.056
C10 -0.648 1.958 -0.379
C11 -0.741 2.432 0.931
C12 0.376 2.933 1.588
C13 1.607 2.971 0.941
C14 1.710 2.508 -0.365
C15 0.589 2.004 -1.017
H16 3.504 -2.110 0.458
H17 2.679 -0.604 0.032
H18 2.255 -1.449 1.532
H19 0.281 -4.591 0.367
H20 0.911 -3.626 1.719
H21 2.015 -4.554 0.686
H22 -0.376 -1.426 1.073
H23 -0.726 -1.118 -1.950
H24 -2.233 -0.082 0.520
H25 -3.637 -1.661 -0.783
H26 -1.708 1.339 -2.136
H27 -2.740 1.950 -0.863
H28 -1.698 2.411 1.437
H29 0.284 3.300 2.601
H30 2.476 3.365 1.449
H31 2.661 2.541 -0.878
H32 0.676 1.641 -2.033

Angles: C1–P2–C3 99°, C1–P2–C4 98°, C3–P2–C4 99°, P2–C4–C5 122°, C4–C5–C6 125°, C5–C6–C7 109°, C5–C6–C9 112°, C7–C6–C9 112°, C6–C7–O8 124°, C6–C9–C10 111°, C9–C10–C11 120°, C9–C10–C15 121°, C11–C10–C15 119°, C10–C11–C12 121°, C11–C12–C13 120°, C12–C13–C14 120°, C13–C14–C15 120°, C10–C15–C14 121°

## NCc1ccc([C@H]2CO2)s1

atom x y z
N1 0.658 1.480 -3.102
C2 1.575 1.162 -2.011
C3 0.821 0.678 -0.816
C4 1.052 0.958 0.501
C5 0.162 0.284 1.382
C6 -0.735 -0.497 0.712
C7 -1.803 -1.341 1.287
C8 -1.499 -2.377 2.280
O9 -2.076 -1.129 2.670
S10 -0.506 -0.406 -0.992
H11 1.170 1.759 -3.927
H12 0.059 2.252 -2.842
H13 2.202 2.001 -1.686
H14 2.247 0.380 -2.368
H15 1.831 1.632 0.826
H16 0.155 0.387 2.456
H17 -2.687 -1.475 0.673
H18 -2.155 -3.233 2.378
H19 -0.468 -2.514 2.578

Angles: N1–C2–C3 111°, C2–C3–C4 128°, C2–C3–S10 121°, C4–C3–S10 111°, C3–C4–C5 113°, C4–C5–C6 112°, C5–C6–C7 128°, C5–C6–S10 112°, C7–C6–S10 121°, C6–C7–C8 121°, C6–C7–O9 116°, C8–C7–O9 59°, C7–C8–O9 59°, C7–O9–C8 62°, C3–S10–C6 92°